Enthalpies of isomers, computed (isolated molecules, 298.15 K, from a machine-learned potential, ±0.03 eV):

C13H18:

isomer	relative enthalpy (eV)
C=CCCc1cccc(C(C)C)c1	0.000
C#CC[C@@H]1C=CCC[C@H]1C1CCC1	2.416

C11H14O4:

isomer	relative enthalpy (eV)
O=C(O)CC[C@@H](CO)Oc1ccccc1	0.000
O=C(O)C[C@@H](CO)COc1ccccc1	0.083